## Reaction enthalpies from bond strengths (calculated, gas phase, 298.15 K, bond dissociation enthalpies in kcal/mol, ±0.5 kcal/mol)

C=CC(COC)OC(C)=N + [H][H] (hydrogen) → C=C (ethylene) + COCCOC(C)=N; broken C-C in C=CC(COC)OC(C)=N 98.7, H-H in [H][H] (hydrogen) 104.1; formed C-H in C=C (ethylene) 110.5, C-H in COCCOC(C)=N 98.0; ΔH 202.8 - 208.5 = -5.7 kcal/mol